Isomers (computed, isolated molecules, 298.15 K)

C6H9Cl (±0.17 kcal/mol):

isomer	ΔH relative to the lowest isomer listed (kcal/mol)
C/C=C/[C@@H]1C[C@H]1Cl	0.0
C/C=C/[C@@H]1C[C@@H]1Cl	1.1
C/C=C\[C@@H]1C[C@H]1Cl	1.3
C/C=C\[C@@H]1C[C@@H]1Cl	2.2

C7H12O4S (±0.5 kcal/mol):

isomer	ΔH relative to the lowest isomer listed (kcal/mol)
O=C(O)CCC(=S)OCCCO	0.0
CC[C@@H]1COC(=O)[C@H]1S(C)(=O)=O	1.9
CC(=O)C/C=C\[C@@H](O)S(C)(=O)=O	22.9
C=C(C)COC(=O)OC[S@@](C)=O	30.6
COC/C=C/C(=O)CS(C)(=O)=O	38.3

C10H12FNO (±0.6 kcal/mol):

isomer	ΔH relative to the lowest isomer listed (kcal/mol)
NC(=O)C[C@@H](F)Cc1ccccc1	0.0
Cc1ccc([C@@H](F)CC(N)=O)cc1	0.5
CC(=O)NC[C@@H](F)c1ccccc1	5.4
N[C@@H](CC=O)Cc1ccc(F)cc1	24.7
NC[C@@H](C=O)Cc1ccc(F)cc1	26.0
NC[C@@H](CC=O)c1ccc(F)cc1	27.2
Nc1ccc([C@@H](F)C[C@@H]2CO2)cc1	42.8
Nc1ccc(C[C@@H](F)[C@H]2CO2)cc1	43.1

C8H16N6O4S2 (±0.3 kcal/mol):

isomer	ΔH relative to the lowest isomer listed (kcal/mol)
NS(=O)(=O)[C@@H]1CCCCC[C@@H]1NS(=O)(=O)c1nn[nH]n1	0.0
NS(=O)(=O)[C@@H]1CCCCC[C@H]1NS(=O)(=O)c1nn[nH]n1	1.3